**Reaction enthalpies from bond strengths, calculated (gas phase, 298.15 K, bond dissociation enthalpies in kcal/mol, machine-learned potential, ±0.5 kcal/mol)**

C#CCC(CO)C(N)=O + methane, C -> methylamine, CN + C#CCC(C=O)CO
Broken: N-C in C#CCC(CO)C(N)=O 101.9, C-H in methane, C 104.7
Formed: N-C in methylamine, CN 84.2, C-H in C#CCC(C=O)CO 90.2
ΔH = 206.6 - 174.4 = 32.2 kcal/mol

CC(=O)NCCc1cccc(O)c1 + hydrogen chloride, Cl -> Oc1cccc(CCl)c1 + N-methylacetamide, CNC(C)=O
Broken: C-C in CC(=O)NCCc1cccc(O)c1 72.6, Cl-H in hydrogen chloride, Cl 103.0
Formed: C-Cl in Oc1cccc(CCl)c1 71.5, C-H in N-methylacetamide, CNC(C)=O 93.7
ΔH = 175.6 - 165.2 = 10.4 kcal/mol

CSN1CCC(C2CC2)CC1 + water, O -> hydroxycyclopropane, OC1CC1 + CSN1CCCCC1
Broken: C-C in CSN1CCC(C2CC2)CC1 98.7, O-H in water, O 118.6
Formed: C-O in hydroxycyclopropane, OC1CC1 102.7, C-H in CSN1CCCCC1 99.4
ΔH = 217.3 - 202.1 = 15.2 kcal/mol